Enthalpies of homolysis of COCC(C)c1cccc(NC(C)=O)n1, computed (gas phase, 298.15 K, from a machine-learned potential, ±0.6 kcal/mol)

| bond | radicals formed | enthalpy of homolysis (kcal/mol) |
| --- | --- | --- |
| C-H | COCC(C)c1cc[c]c(NC(C)=O)n1 + hydrogen atom ([H]) | 114.5 |
| C-H | COCC(C)c1[c]ccc(NC(C)=O)n1 + hydrogen atom ([H]) | 114.3 |
| C-H | COCC(C)c1c[c]cc(NC(C)=O)n1 + hydrogen atom ([H]) | 112.2 |
| C-N | COCC(C)c1ccc[c]n1 + CC([NH])=O | 110.3 |
| N-H | COCC(C)c1cccc([N]C(C)=O)n1 + hydrogen atom ([H]) | 103.5 |
| C-H | [CH2]C(COC)c1cccc(NC(C)=O)n1 + hydrogen atom ([H]) | 102.2 |
| C-C | C[CH]COC + CC(=O)Nc1ccc[c]n1 | 100.0 |
| C-H | [CH2]C(=O)Nc1cccc(C(C)COC)n1 + hydrogen atom ([H]) | 98.9 |
| C-H | [CH2]OCC(C)c1cccc(NC(C)=O)n1 + hydrogen atom ([H]) | 96.1 |
| C-H | CO[CH]C(C)c1cccc(NC(C)=O)n1 + hydrogen atom ([H]) | 95.7 |
| C-H | COC[C](C)c1cccc(NC(C)=O)n1 + hydrogen atom ([H]) | 88.9 |
| C-C | COCC(C)c1cccc(N[C]=O)n1 + methyl radical ([CH3]) | 88.3 |
| C-N | COCC(C)c1cccc([NH])n1 + acetyl radical (C[C]=O) | 86.8 |
| C-O | methoxy radical (C[O]) + [CH2]C(C)c1cccc(NC(C)=O)n1 | 86.8 |
| C-O | methyl radical ([CH3]) + CC(=O)Nc1cccc(C(C)C[O])n1 | 83.4 |
| C-C | COC[CH]c1cccc(NC(C)=O)n1 + methyl radical ([CH3]) | 78.8 |
| C-C | [CH2]OC + C[CH]c1cccc(NC(C)=O)n1 | 74.5 |